## Electron affinities of radicals (computed, isolated molecules, 298.15 K, ±2 kJ/mol)

| radical | anion | electron affinity (kJ/mol) |
| --- | --- | --- |
| CS(=O)(=O)[CH]N | CS(=O)(=O)[CH-]N | 137.1 |
| COC(=O)c1ccc2ccc(C[NH])nc2c1 | COC(=O)c1ccc2ccc(C[NH-])nc2c1 | 142.8 |
| COC(=O)CO[CH]C(C)=O | COC(=O)CO[CH-]C(C)=O | 166.8 |
| COC(=O)[CH]OCC(C)=O | COC(=O)[CH-]OCC(C)=O | 170.1 |
| c1ccc([N]CC2CCCCCC3SCCCCC23)cc1 | c1ccc([N-]CC2CCCCCC3SCCCCC23)cc1 | 178.8 |
| [O]CCN=CCC1CC1 | [O-]CCN=CCC1CC1 | 196.8 |
| CCC(=O)C(=O)[CH]O | CCC(=O)C(=O)[CH-]O | 196.9 |
| [CH2]C(=O)COCC(=O)OC | [CH2-]C(=O)COCC(=O)OC | 201.0 |
| N#C[CH]Oc1cccc(C#N)c1 | N#C[CH-]Oc1cccc(C#N)c1 | 204.8 |
| [CH2]S(=O)(=O)CN | [CH2-]S(=O)(=O)CN | 233.6 |
| C1=C(c2ccco2)c2ccccc2[N]1 | c1coc(-c2c[n-]c3ccccc23)c1 | 234.0 |
| CCc1cccc2ccc([S])cc12 | CCc1cccc2ccc([S-])cc12 | 240.1 |
| C[CH]C(=O)C(=O)CO | C[CH-]C(=O)C(=O)CO | 245.0 |
| CCC(=O)C(=O)C[O] | CCC(=O)C(=O)C[O-] | 268.8 |
| CSC1=CC(C(=O)O)=N[N]1 | CSc1cc(C(=O)O)n[n-]1 | 340.7 |
| CSc1cc(C([O])=O)n[nH]1 | CSc1cc(C(=O)[O-])n[nH]1 | 342.7 |